Relaxed molecules: computed positions (Å); atoms in the order of the SMILES, hydrogens last

CP(C)CC(=O)C(=O)Cc1ccc(Cl)cc1

C1: at (-1.167, 0.002, -2.684)
P2: at (-2.050, -1.258, -1.688)
C3: at (-2.106, -0.387, -0.070)
C4: at (-0.689, -2.512, -1.415)
C5: at (0.563, -1.921, -0.875)
O6: at (1.443, -1.441, -1.562)
C7: at (0.736, -1.908, 0.657)
O8: at (0.005, -2.570, 1.357)
C9: at (1.839, -1.026, 1.200)
C10: at (1.339, 0.400, 1.218)
C11: at (0.574, 0.854, 2.293)
C12: at (0.044, 2.138, 2.299)
C13: at (0.280, 2.970, 1.212)
Cl14: at (-0.384, 4.569, 1.204)
C15: at (1.040, 2.542, 0.132)
C16: at (1.567, 1.255, 0.142)
H17: at (-0.242, 0.344, -2.222)
H18: at (-1.835, 0.854, -2.811)
H19: at (-0.941, -0.400, -3.671)
H20: at (-2.920, 0.336, -0.114)
H21: at (-2.326, -1.097, 0.725)
H22: at (-1.187, 0.149, 0.171)
H23: at (-1.087, -3.264, -0.737)
H24: at (-0.486, -2.952, -2.389)
H25: at (2.717, -1.109, 0.565)
H26: at (2.067, -1.369, 2.207)
H27: at (0.383, 0.196, 3.130)
H28: at (-0.547, 2.493, 3.129)
H29: at (1.216, 3.206, -0.700)
H30: at (2.149, 0.906, -0.701)

CC(=O)C[C@@H](O)CC(C)(C)C

C1: at (-1.720, -3.671, -1.933)
C2: at (-1.452, -2.198, -1.795)
O3: at (-1.756, -1.412, -2.672)
C4: at (-0.794, -1.744, -0.511)
C5: at (-0.429, -0.266, -0.496)
O6: at (-1.591, 0.528, -0.677)
C7: at (0.211, 0.102, 0.832)
C8: at (0.914, 1.464, 0.949)
C9: at (-0.066, 2.631, 0.837)
C10: at (1.571, 1.512, 2.329)
C11: at (2.000, 1.607, -0.116)
H12: at (-2.210, -3.875, -2.878)
H13: at (-2.346, -4.009, -1.107)
H14: at (-0.783, -4.225, -1.872)
H15: at (-1.480, -1.964, 0.314)
H16: at (0.093, -2.363, -0.348)
H17: at (0.275, -0.082, -1.314)
H18: at (-1.937, 0.287, -1.543)
H19: at (0.953, -0.669, 1.063)
H20: at (-0.566, 0.035, 1.601)
H21: at (0.463, 3.572, 0.998)
H22: at (-0.546, 2.659, -0.138)
H23: at (-0.852, 2.550, 1.589)
H24: at (2.081, 2.464, 2.478)
H25: at (0.824, 1.402, 3.117)
H26: at (2.305, 0.713, 2.444)
H27: at (1.576, 1.663, -1.119)
H28: at (2.571, 2.521, 0.052)
H29: at (2.696, 0.766, -0.084)